Electron affinities of radicals, computed (isolated molecules, 298.15 K, ±2 kJ/mol):

| radical | anion | electron affinity (kJ/mol) |
| --- | --- | --- |
| [CH2]C(=O)c1ccncc1-c1ccccc1 | [CH2-]C(=O)c1ccncc1-c1ccccc1 | 227 |
| [CH2]C(=O)c1ccncc1C | [CH2-]C(=O)c1ccncc1C | 228 |
| [CH2]C(=O)c1ccncc1C(C)C | [CH2-]C(=O)c1ccncc1C(C)C | 233 |
| [CH2]C(=O)c1cnccc1C(C)=O | [CH2-]C(=O)c1cnccc1C(C)=O | 257 |
| [CH2]C(=O)c1ccncc1C(C)=O | [CH2-]C(=O)c1ccncc1C(C)=O | 262 |